Effects of one substituent (computed, gas phase, 298.15 K, ±0.6 kcal/mol)

Bond dissociation enthalpy:

{"substituent": "carbamoyl", "molecule": "COC(=O)c1ccc(C(N)=O)[nH]1", "product": "COC(=O)c1c[c]c(C(N)=O)[nH]1 + [H]", "bond_dissociation_enthalpy_kcal_per_mol": 118.8}
{"substituent": "isopropyl", "molecule": "COC(=O)c1ccc(C(C)C)[nH]1", "product": "COC(=O)c1c[c]c(C(C)C)[nH]1 + [H]", "bond_dissociation_enthalpy_kcal_per_mol": 119.2}
{"substituent": "aminomethyl", "molecule": "COC(=O)c1ccc(CN)[nH]1", "product": "COC(=O)c1c[c]c(CN)[nH]1 + [H]", "bond_dissociation_enthalpy_kcal_per_mol": 119.4}
{"substituent": "methyl", "molecule": "COC(=O)c1ccc(C)[nH]1", "product": "COC(=O)c1c[c]c(C)[nH]1 + [H]", "bond_dissociation_enthalpy_kcal_per_mol": 119.5}
{"substituent": "dimethylamino", "molecule": "COC(=O)c1ccc(N(C)C)[nH]1", "product": "COC(=O)c1c[c]c(N(C)C)[nH]1 + [H]", "bond_dissociation_enthalpy_kcal_per_mol": 119.5}
{"substituent": "hydroxymethyl", "molecule": "COC(=O)c1ccc(CO)[nH]1", "product": "COC(=O)c1c[c]c(CO)[nH]1 + [H]", "bond_dissociation_enthalpy_kcal_per_mol": 119.5}
{"substituent": "methylthio", "molecule": "COC(=O)c1ccc(SC)[nH]1", "product": "COC(=O)c1c[c]c(SC)[nH]1 + [H]", "bond_dissociation_enthalpy_kcal_per_mol": 119.9}
{"substituent": "methoxy", "molecule": "COC(=O)c1ccc(OC)[nH]1", "product": "COC(=O)c1c[c]c(OC)[nH]1 + [H]", "bond_dissociation_enthalpy_kcal_per_mol": 120.1}
{"substituent": "ethynyl", "molecule": "C#Cc1ccc(C(=O)OC)[nH]1", "product": "C#Cc1[c]cc(C(=O)OC)[nH]1 + [H]", "bond_dissociation_enthalpy_kcal_per_mol": 120.3}
{"substituent": "trifluoromethyl", "molecule": "COC(=O)c1ccc(C(F)(F)F)[nH]1", "product": "COC(=O)c1c[c]c(C(F)(F)F)[nH]1 + [H]", "bond_dissociation_enthalpy_kcal_per_mol": 120.4}
{"substituent": "carboxy", "molecule": "COC(=O)c1ccc(C(=O)O)[nH]1", "product": "COC(=O)c1c[c]c(C(=O)O)[nH]1 + [H]", "bond_dissociation_enthalpy_kcal_per_mol": 120.4}
{"substituent": "nitro", "molecule": "COC(=O)c1ccc([N+](=O)[O-])[nH]1", "product": "COC(=O)c1c[c]c([N+](=O)[O-])[nH]1 + [H]", "bond_dissociation_enthalpy_kcal_per_mol": 121.7}

{"substituent": "ethynyl", "molecule": "C#CCCCCCc1ccccc1", "product": "C#C[CH]CCCCc1ccccc1 + [H]", "bond_dissociation_enthalpy_kcal_per_mol": 89.4}
{"substituent": "dimethylamino", "molecule": "CN(C)CCCCCc1ccccc1", "product": "CN(C)[CH]CCCCc1ccccc1 + [H]", "bond_dissociation_enthalpy_kcal_per_mol": 91.9}
{"substituent": "amino", "molecule": "NCCCCCc1ccccc1", "product": "N[CH]CCCCc1ccccc1 + [H]", "bond_dissociation_enthalpy_kcal_per_mol": 92.1}
{"substituent": "methylthio", "molecule": "CSCCCCCc1ccccc1", "product": "CS[CH]CCCCc1ccccc1 + [H]", "bond_dissociation_enthalpy_kcal_per_mol": 92.7}
{"substituent": "methoxycarbonyl", "molecule": "COC(=O)CCCCCc1ccccc1", "product": "COC(=O)[CH]CCCCc1ccccc1 + [H]", "bond_dissociation_enthalpy_kcal_per_mol": 94.6}
{"substituent": "carbamoyl", "molecule": "NC(=O)CCCCCc1ccccc1", "product": "NC(=O)[CH]CCCCc1ccccc1 + [H]", "bond_dissociation_enthalpy_kcal_per_mol": 95.4}
{"substituent": "nitro", "molecule": "O=[N+]([O-])CCCCCc1ccccc1", "product": "O=[N+]([O-])[CH]CCCCc1ccccc1 + [H]", "bond_dissociation_enthalpy_kcal_per_mol": 96.9}
{"substituent": "methyl", "molecule": "CCCCCCc1ccccc1", "product": "C[CH]CCCCc1ccccc1 + [H]", "bond_dissociation_enthalpy_kcal_per_mol": 98.7}
{"substituent": "tert-butyl", "molecule": "CC(C)(C)CCCCCc1ccccc1", "product": "CC(C)(C)[CH]CCCCc1ccccc1 + [H]", "bond_dissociation_enthalpy_kcal_per_mol": 99.3}
{"substituent": "acetoxy", "molecule": "CC(=O)OCCCCCc1ccccc1", "product": "CC(=O)O[CH]CCCCc1ccccc1 + [H]", "bond_dissociation_enthalpy_kcal_per_mol": 99.4}
{"substituent": "fluoro", "molecule": "FCCCCCc1ccccc1", "product": "F[CH]CCCCc1ccccc1 + [H]", "bond_dissociation_enthalpy_kcal_per_mol": 99.6}
{"substituent": "trifluoromethyl", "molecule": "FC(F)(F)CCCCCc1ccccc1", "product": "FC(F)(F)[CH]CCCCc1ccccc1 + [H]", "bond_dissociation_enthalpy_kcal_per_mol": 102.0}

Hydrogenation of the C=C bond with [H][H]:

{"substituent": "fluoro", "molecule": "COc1ccc(C2CCC=C2F)cc1", "product": "COc1ccc(C2CCCC2F)cc1", "reaction_enthalpy_kcal_per_mol": -28.6}
{"substituent": "fluoromethyl", "molecule": "COc1ccc(C2CCC=C2CF)cc1", "product": "COc1ccc(C2CCCC2CF)cc1", "reaction_enthalpy_kcal_per_mol": -26.4}
{"substituent": "methoxymethyl", "molecule": "COCC1=CCCC1c1ccc(OC)cc1", "product": "COCC1CCCC1c1ccc(OC)cc1", "reaction_enthalpy_kcal_per_mol": -26.0}
{"substituent": "H", "molecule": "COc1ccc(C2C=CCC2)cc1", "product": "COc1ccc(C2CCCC2)cc1", "reaction_enthalpy_kcal_per_mol": -26.0}
{"substituent": "ethyl", "molecule": "CCC1=CCCC1c1ccc(OC)cc1", "product": "CCC1CCCC1c1ccc(OC)cc1", "reaction_enthalpy_kcal_per_mol": -24.4}
{"substituent": "mercapto", "molecule": "COc1ccc(C2CCC=C2S)cc1", "product": "COc1ccc(C2CCCC2S)cc1", "reaction_enthalpy_kcal_per_mol": -24.1}
{"substituent": "dimethylamino", "molecule": "COc1ccc(C2CCC=C2N(C)C)cc1", "product": "COc1ccc(C2CCCC2N(C)C)cc1", "reaction_enthalpy_kcal_per_mol": -20.6}